# Bonds broken and formed, computed (gas phase, 298.15 K, bond dissociation enthalpies in kcal/mol, machine-learned potential, ±0.5 kcal/mol)

C=CC(=O)CCC(C)=O + Br (hydrogen bromide) -> C=CC(=O)CBr + CC(C)=O (acetone); broken C-C in C=CC(=O)CCC(C)=O 80.8, Br-H in Br (hydrogen bromide) 87.2; formed C-Br in C=CC(=O)CBr 62.7, C-H in CC(C)=O (acetone) 96.4; ΔH 168.0 - 159.1 = 8.9 kcal/mol

C=CC(=O)CCCl + OO (hydrogen peroxide) -> O (water) + O=C(C=CO)CCCl; broken H-C in C=CC(=O)CCCl 110.7, O-O in OO (hydrogen peroxide) 50.1; formed H-O in O (water) 118.6, C-O in O=C(C=CO)CCCl 119.2; ΔH 160.8 - 237.8 = -77.0 kcal/mol

C=CC(=O)CCl + ClCl (chlorine) -> O=C(Cl)CCl + C=CCl (vinyl chloride); broken C-C in C=CC(=O)CCl 94.9, Cl-Cl in ClCl (chlorine) 57.8; formed C-Cl in O=C(Cl)CCl 82.4, C-Cl in C=CCl (vinyl chloride) 94.6; ΔH 152.7 - 177.0 = -24.3 kcal/mol

C=CC(=O)COC(C)=O + O (water) -> C=C(O)C(=O)COC(C)=O + [H][H] (hydrogen); broken C-H in C=CC(=O)COC(C)=O 108.2, O-H in O (water) 118.6; formed C-O in C=C(O)C(=O)COC(C)=O 111.8, H-H in [H][H] (hydrogen) 104.1; ΔH 226.8 - 215.9 = 10.9 kcal/mol

C=CC(=O)COC(F)(F)F + O (water) -> C=CC(=O)CO + OC(F)(F)F; broken C-O in C=CC(=O)COC(F)(F)F 89.6, O-H in O (water) 118.6; formed C-O in C=CC(=O)CO 90.4, O-H in OC(F)(F)F 119.5; ΔH 208.2 - 209.9 = -1.7 kcal/mol

C=CC(=O)CS + Cl (hydrogen chloride) -> O=C(Cl)CS + C=C (ethylene); broken C-C in C=CC(=O)CS 95.4, Cl-H in Cl (hydrogen chloride) 103.0; formed C-Cl in O=C(Cl)CS 82.9, C-H in C=C (ethylene) 110.5; ΔH 198.4 - 193.4 = 5.0 kcal/mol

C=CC(=O)C[N+](=O)[O-] + CCl (chloromethane) -> CC=CC(=O)C[N+](=O)[O-] + Cl (hydrogen chloride); broken C-H in C=CC(=O)C[N+](=O)[O-] 110.5, C-Cl in CCl (chloromethane) 83.6; formed C-C in CC=CC(=O)C[N+](=O)[O-] 102.9, H-Cl in Cl (hydrogen chloride) 103.0; ΔH 194.1 - 205.9 = -11.8 kcal/mol

C=CC(=O)C[Si](C)(C)C + ClCl (chlorine) -> C=CC(=O)Cl + C[Si](C)(C)CCl; broken C-C in C=CC(=O)C[Si](C)(C)C 84.3, Cl-Cl in ClCl (chlorine) 57.8; formed C-Cl in C=CC(=O)Cl 83.6, C-Cl in C[Si](C)(C)CCl 81.8; ΔH 142.1 - 165.4 = -23.3 kcal/mol